## Enthalpies of homolysis, computed (isolated molecules, 298.15 K, ±0.5 kcal/mol)

### CC#CCNC(=O)CO

bond	radicals formed	enthalpy of homolysis (kcal/mol)
C-C	methyl radical ([CH3]) + [C]#CCNC(=O)CO	126.7
C-C	[C]#CC + [CH2]NC(=O)CO	116.3
C-N	[CH2]C#CC + [NH]C(=O)CO	83.6
C-N	CC#CC[NH] + O=[C]CO	99.1
C-C	CC#CCN[C]=O + [CH2]O	86.0
C-O	[CH2]C(=O)NCC#CC + hydroxyl radical ([OH])	91.9
C-H	[CH2]C#CCNC(=O)CO + hydrogen atom ([H])	91.5
C-H	CC#C[CH]NC(=O)CO + hydrogen atom ([H])	82.7
N-H	CC#CC[N]C(=O)CO + hydrogen atom ([H])	108.8
C-H	CC#CCNC(=O)[CH]O + hydrogen atom ([H])	85.1
O-H	CC#CCNC(=O)C[O] + hydrogen atom ([H])	105.7

### CC#CCNC(C)=O

bond	radicals formed	enthalpy of homolysis (kcal/mol)
C-C	methyl radical ([CH3]) + [C]#CCNC(C)=O	126.3
C-C	[C]#CC + [CH2]NC(C)=O	116.1
C-N	[CH2]C#CC + CC([NH])=O	82.3
C-N	CC#CC[NH] + acetyl radical (C[C]=O)	96.4
C-C	CC#CCN[C]=O + methyl radical ([CH3])	88.4
C-H	[CH2]C#CCNC(C)=O + hydrogen atom ([H])	91.4
C-H	CC#C[CH]NC(C)=O + hydrogen atom ([H])	82.3
N-H	CC#CC[N]C(C)=O + hydrogen atom ([H])	108.3
C-H	[CH2]C(=O)NCC#CC + hydrogen atom ([H])	98.5

### CC(=O)CC(=O)NCC#N

bond	radicals formed	enthalpy of homolysis (kcal/mol)
C-C	methyl radical ([CH3]) + N#CCNC(=O)C[C]=O	87.1
C-C	acetyl radical (C[C]=O) + [CH2]C(=O)NCC#N	81.4
C-C	[CH2]C(C)=O + N#CCN[C]=O	84.9
C-N	CC(=O)C[C]=O + N#CC[NH]	99.4
C-N	CC(=O)CC([NH])=O + [CH2]C#N	87.7
C-C	[CH2]NC(=O)CC(C)=O + [C]#N	110.0
C-H	[CH2]C(=O)CC(=O)NCC#N + hydrogen atom ([H])	96.2
C-H	CC(=O)[CH]C(=O)NCC#N + hydrogen atom ([H])	91.4
N-H	CC(=O)CC(=O)[N]CC#N + hydrogen atom ([H])	109.4
C-H	CC(=O)CC(=O)N[CH]C#N + hydrogen atom ([H])	84.6

### CC(=O)CC(=O)NCC(=O)O

bond	radicals formed	enthalpy of homolysis (kcal/mol)
C-C	methyl radical ([CH3]) + O=[C]CC(=O)NCC(=O)O	86.2
C-C	acetyl radical (C[C]=O) + [CH2]C(=O)NCC(=O)O	80.3
C-C	[CH2]C(C)=O + O=[C]NCC(=O)O	83.3
C-N	CC(=O)C[C]=O + [NH]CC(=O)O	98.9
C-N	CC(=O)CC([NH])=O + [CH2]C(=O)O	93.6
C-C	[CH2]NC(=O)CC(C)=O + O=[C]O	85.1
C-O	CC(=O)CC(=O)NC[C]=O + hydroxyl radical ([OH])	109.5
C-H	[CH2]C(=O)CC(=O)NCC(=O)O + hydrogen atom ([H])	96.3
C-H	CC(=O)[CH]C(=O)NCC(=O)O + hydrogen atom ([H])	91.4
N-H	CC(=O)CC(=O)[N]CC(=O)O + hydrogen atom ([H])	110.8
C-H	CC(=O)CC(=O)N[CH]C(=O)O + hydrogen atom ([H])	85.4
O-H	CC(=O)CC(=O)NCC([O])=O + hydrogen atom ([H])	110.4

### CC(=O)CC(=O)NCC(F)(F)F

bond	radicals formed	enthalpy of homolysis (kcal/mol)
C-C	methyl radical ([CH3]) + O=[C]CC(=O)NCC(F)(F)F	86.8
C-C	acetyl radical (C[C]=O) + [CH2]C(=O)NCC(F)(F)F	81.3
C-C	[CH2]C(C)=O + O=[C]NCC(F)(F)F	84.5
C-N	CC(=O)C[C]=O + [NH]CC(F)(F)F	100.0
C-N	CC(=O)CC([NH])=O + [CH2]C(F)(F)F	99.3
C-C	[CH2]NC(=O)CC(C)=O + F[C](F)F	92.5
C-F	CC(=O)CC(=O)NC[C](F)F + fluorine atom ([F])	127.9
C-H	[CH2]C(=O)CC(=O)NCC(F)(F)F + hydrogen atom ([H])	96.3
C-H	CC(=O)[CH]C(=O)NCC(F)(F)F + hydrogen atom ([H])	91.3
N-H	CC(=O)CC(=O)[N]CC(F)(F)F + hydrogen atom ([H])	112.1
C-H	CC(=O)CC(=O)N[CH]C(F)(F)F + hydrogen atom ([H])	94.6

### CC(=O)CC(=O)NCC(N)=O

bond	radicals formed	enthalpy of homolysis (kcal/mol)
C-C	methyl radical ([CH3]) + NC(=O)CNC(=O)C[C]=O	86.7
C-C	acetyl radical (C[C]=O) + [CH2]C(=O)NCC(N)=O	80.9
C-C	[CH2]C(C)=O + NC(=O)CN[C]=O	84.3
C-N	CC(=O)C[C]=O + [NH]CC(N)=O	98.7
C-N	CC(=O)CC([NH])=O + [CH2]C(N)=O	96.5
C-C	[CH2]NC(=O)CC(C)=O + N[C]=O	82.0
C-N	CC(=O)CC(=O)NC[C]=O + amino radical ([NH2])	101.2
C-H	[CH2]C(=O)CC(=O)NCC(N)=O + hydrogen atom ([H])	96.3
C-H	CC(=O)[CH]C(=O)NCC(N)=O + hydrogen atom ([H])	91.1
N-H	CC(=O)CC(=O)[N]CC(N)=O + hydrogen atom ([H])	109.6
C-H	CC(=O)CC(=O)N[CH]C(N)=O + hydrogen atom ([H])	87.2
N-H	CC(=O)CC(=O)NCC([NH])=O + hydrogen atom ([H])	114.9